Bonds broken and formed (computed, isolated molecules, 298.15 K, bond dissociation enthalpies in kJ/mol, from a machine-learned potential, ±2 kJ/mol)

Clc1ccc2ccccc2c1 + BrBr -> Clc1ccc2cccc(Br)c2c1 + Br; broken C-H in Clc1ccc2ccccc2c1 474, Br-Br in BrBr 192; formed C-Br in Clc1ccc2cccc(Br)c2c1 344, H-Br in Br 365; ΔH 666 - 709 = -43 kJ/mol